Conformers, computed (gas phase, atoms numbered as in the SMILES, hydrogens last, ±0.1 kcal/mol)

C=C[C@@H](O)N/C=C\CO:

conformer: shape | relative energy (kcal/mol)
- 1: C1-C2-C3-O4 116°; C2-C3-O4-H14 72°; C2-C3-N5-C6 169°; C3-N5-C6-C7 -162°; C6-C7-C8-O9 51°; hydrogen bond N5-H···O9 2.17 Å | 0.00
- 2: C1-C2-C3-O4 -1°; C2-C3-O4-H14 166°; C2-C3-N5-C6 164°; C3-N5-C6-C7 153°; C6-C7-C8-O9 -38°; hydrogen bond N5-H···O9 2.10 Å | 0.41
- 3: C1-C2-C3-O4 131°; C2-C3-O4-H14 -162°; C2-C3-N5-C6 178°; C3-N5-C6-C7 -19°; C6-C7-C8-O9 76°; hydrogen bond O4-H···O9 1.85 Å | 0.82
- 4: C1-C2-C3-O4 -146°; C2-C3-O4-H14 -178°; C2-C3-N5-C6 168°; C3-N5-C6-C7 145°; C6-C7-C8-O9 -130° | 0.96
- 5: C1-C2-C3-O4 133°; C2-C3-O4-H14 170°; C2-C3-N5-C6 82°; C3-N5-C6-C7 -144°; C6-C7-C8-O9 125° | 1.72

CCc1cccc(S(=O)(=O)NCN)c1:

- 1: C1-C2-C3-C4 -96°; C6-C7-S8-O9 -159°; C7-S8-N11-C12 63°; S8-N11-C12-N13 156°; N11-C12-N13-H26 65° | 0.00
- 2: C1-C2-C3-C4 88°; C6-C7-S8-O9 -161°; C7-S8-N11-C12 64°; S8-N11-C12-N13 156°; N11-C12-N13-H26 -54° | 0.03
- 3: C1-C2-C3-C4 91°; C6-C7-S8-O9 -23°; C7-S8-N11-C12 -64°; S8-N11-C12-N13 -156°; N11-C12-N13-H26 -66° | 0.05
- 4: C1-C2-C3-C4 84°; C6-C7-S8-O9 157°; C7-S8-N11-C12 64°; S8-N11-C12-N13 151°; N11-C12-N13-H26 65° | 0.15
- 5: C1-C2-C3-C4 91°; C6-C7-S8-O9 -156°; C7-S8-N11-C12 -62°; S8-N11-C12-N13 -171°; N11-C12-N13-H26 73° | 0.37